**Computed reaction energies (gas phase, 298.15 K, ±2 kJ/mol)**

{"reaction": "CC(C)(C)C (neopentane) + CC=NCO → CC(C)(C)CC=NCO + C (methane)", "heat_of_reaction_kj_per_mol": -7, "delta_g_kj_per_mol": -3}
{"reaction": "CC(C)(C)CCNCO → CC(C)(C)CC=NCO + [H][H] (hydrogen)", "heat_of_reaction_kj_per_mol": 89, "delta_g_kj_per_mol": 52}
{"reaction": "CC(C)(C)CCNCS → CC(C)(C)CC=NCS + [H][H] (hydrogen)", "heat_of_reaction_kj_per_mol": 87, "delta_g_kj_per_mol": 51}
{"reaction": "CC(C)(C)C(Cl)C=NCS + Cl (hydrogen chloride) → CC(C)(C)CC=NCS + ClCl (chlorine)", "heat_of_reaction_kj_per_mol": 124, "delta_g_kj_per_mol": 121}